A molecule relaxed and distorted, computed positions (Å). Atoms in the order of the SMILES, hydrogens last

**O=C1CC(=O)N(CF)C(=O)N1**

8.382 eV higher:
Positions:
O1 0.804 -0.410 -2.984
C2 0.354 -0.443 -2.096
C3 0.179 -1.497 -0.977
C4 -0.347 -1.126 0.516
O5 -0.457 -1.957 1.346
N6 -0.303 0.365 0.678
C7 -0.379 0.802 2.175
F8 0.706 0.785 2.786
C9 0.081 1.359 -0.158
O10 0.132 2.417 0.277
N11 0.405 0.959 -1.535
H12 -0.659 -2.082 -1.448
H13 1.063 -2.067 -0.925
H14 -1.178 1.622 2.096
H15 -1.293 0.040 2.508
H16 0.453 1.640 -1.925

Relaxed:
Positions:
O1 0.811 -0.654 -3.079
C2 0.495 -0.419 -1.940
C3 0.181 -1.493 -0.938
C4 -0.207 -1.070 0.454
O5 -0.471 -1.878 1.306
N6 -0.255 0.302 0.717
C7 -0.544 0.721 2.062
F8 0.624 0.793 2.783
C9 0.062 1.304 -0.205
O10 0.028 2.473 0.077
N11 0.402 0.875 -1.474
H12 -0.624 -2.110 -1.338
H13 1.049 -2.145 -0.855
H14 -0.988 1.708 2.033
H15 -1.182 -0.024 2.522
H16 0.618 1.614 -2.125